## Reaction enthalpies from bond strengths, calculated (gas phase, 298.15 K, bond dissociation enthalpies in kcal/mol, from a machine-learned potential, ±0.6 kcal/mol)

C#Cc1ccncc1[N+](=O)[O-] + methane, C -> C#Cc1ccncc1C + O=[NH+][O-]: ΔH -3.4 kcal/mol
  broken: C-N in C#Cc1ccncc1[N+](=O)[O-] 68.5, C-H in methane, C 104.7
  formed: C-C in C#Cc1ccncc1C 106.2, N-H in O=[NH+][O-] 70.4

C#Cc1cnccc1C(=O)O + hydrogen chloride, Cl -> C#Cc1cnccc1Cl + formic acid, O=CO: ΔH 10.4 kcal/mol
  broken: C-C in C#Cc1cnccc1C(=O)O 102.3, Cl-H in hydrogen chloride, Cl 103.0
  formed: C-Cl in C#Cc1cnccc1Cl 96.5, C-H in formic acid, O=CO 98.4

C#Cc1cnccc1C(C)=O + chloromethane, CCl -> acetone, CC(C)=O + C#Cc1cnccc1Cl: ΔH -2.3 kcal/mol
  broken: C-C in C#Cc1cnccc1C(C)=O 94.8, C-Cl in chloromethane, CCl 83.6
  formed: C-C in acetone, CC(C)=O 84.2, C-Cl in C#Cc1cnccc1Cl 96.5

C#Cc1cnccc1C(N)=O + hydrogen peroxide, OO -> hydroxyacetylene, C#CO + NC(=O)c1ccncc1O: ΔH -50.2 kcal/mol
  broken: C-C in C#Cc1cnccc1C(N)=O 138.0, O-O in hydrogen peroxide, OO 50.1
  formed: C-O in hydroxyacetylene, C#CO 122.4, C-O in NC(=O)c1ccncc1O 115.9

C#Cc1cnccc1C1CC1 + chlorine, ClCl -> chloroacetylene, C#CCl + Clc1cnccc1C1CC1: ΔH -7.5 kcal/mol
  broken: C-C in C#Cc1cnccc1C1CC1 139.7, Cl-Cl in chlorine, ClCl 57.8
  formed: C-Cl in chloroacetylene, C#CCl 109.6, C-Cl in Clc1cnccc1C1CC1 95.4